## Torsional energies (calculated, isolated molecules, the rest relaxed at each angle, atoms numbered as in the SMILES, hydrogens last, ±0.004 eV)

### C/N=C(/C)c1ccc(OC)cc1

| C7-C8-O9-C10 angle (degrees) | torsional energy (eV) |
| --- | --- |
| -150 | 0.052 |
| -120 | 0.126 |
| -90 | 0.141 |
| -60 | 0.124 |
| -30 | 0.047 |
| 0 | 0.000 |
| 30 | 0.047 |
| 60 | 0.124 |
| 90 | 0.141 |
| 120 | 0.126 |
| 150 | 0.052 |
| 180 | 0.001 |

### S=C=NCc1ccc(Cl)cc1

| N3-C4-C5-C6 angle (degrees) | torsional energy (eV) |
| --- | --- |
| -150 | 0.008 |
| -120 | 0.000 |
| -90 | 0.004 |
| -60 | 0.000 |
| -30 | 0.009 |
| 0 | 0.014 |
| 30 | 0.009 |
| 60 | 0.000 |
| 90 | 0.004 |
| 120 | 0.000 |
| 150 | 0.008 |
| 180 | 0.014 |

### COc1ccc([C@@H]2CC(=O)N2)cc1

| C1-O2-C3-C4 angle (degrees) | torsional energy (eV) |
| --- | --- |
| -150 | 0.055 |
| -120 | 0.128 |
| -90 | 0.140 |
| -60 | 0.122 |
| -30 | 0.048 |
| 0 | 0.003 |
| 30 | 0.051 |
| 60 | 0.125 |
| 90 | 0.142 |
| 120 | 0.129 |
| 150 | 0.055 |
| 180 | 0.000 |

### [SiH3]CBc1ccc(Cl)cc1

| C2-B3-C4-C5 angle (degrees) | torsional energy (eV) |
| --- | --- |
| -150 | 0.039 |
| -120 | 0.163 |
| -90 | 0.299 |
| -60 | 0.174 |
| -30 | 0.043 |
| 0 | 0.000 |
| 30 | 0.043 |
| 60 | 0.174 |
| 90 | 0.299 |
| 120 | 0.163 |
| 150 | 0.039 |
| 180 | 0.000 |